Bonds broken and formed, computed (gas phase, 298.15 K, bond dissociation enthalpies in kcal/mol, from a machine-learned potential, ±0.5 kcal/mol)

NCOCC(=O)O + OO -> O + NCOC(O)C(=O)O; broken H-C in NCOCC(=O)O 87.3, O-O in OO 50.1; formed H-O in O 118.6, C-O in NCOC(O)C(=O)O 89.7; ΔH 137.4 - 208.3 = -70.9 kcal/mol

CC(C=O)=CCCl + CCl -> CC=O + CC(Cl)=CCCl; broken C-C in CC(C=O)=CCCl 94.8, C-Cl in CCl 83.6; formed C-C in CC=O 84.4, C-Cl in CC(Cl)=CCCl 94.2; ΔH 178.4 - 178.6 = -0.2 kcal/mol